**Vibrations (computed, gas phase, harmonic)**

FC(F)C=S, C2H2F2S:

Frequencies (harmonic, cm-1): 66, 297, 353, 403, 590, 845, 1044, 1100, 1124, 1168, 1303, 1380, 1443, 3126, 3134
Zero-point energy: 1.077 eV
Entropy at 298.15 K (vibrations below 60 cm^-1 counted as 60): 313.3 J/(mol K)
Rotational constants (GHz): 9.258, 2.214, 1.913

N#Cc1ccc(C=S)cc1, C8H5NS:

Frequencies (harmonic, cm-1): 57, 122, 124, 203, 255, 339, 406, 433, 489, 548, 551, 649, 709, 724, 832, 834, 859, 902, 983, 1004, 1036, 1067, 1129, 1191, 1219, 1237, 1305, 1326, 1384, 1450, 1538, 1607, 1650, 2280, 3097, 3187, 3199, 3214, 3214
Zero-point energy: 2.874 eV
Entropy at 298.15 K (vibrations below 60 cm^-1 counted as 60): 386.2 J/(mol K)
Rotational constants (GHz): 4.658, 0.524, 0.471

O=C(O)C=S, C2H2O2S:

Frequencies (harmonic, cm-1): 123, 260, 459, 597, 630, 676, 872, 899, 1085, 1233, 1320, 1394, 1814, 3157, 3634
Zero-point energy: 1.125 eV
Entropy at 298.15 K (vibrations below 60 cm^-1 counted as 60): 303.8 J/(mol K)
Rotational constants (GHz): 10.916, 2.637, 2.124

O=CC=S, C2H2OS:

Frequencies (harmonic, cm-1): 110, 291, 489, 794, 1014, 1042, 1121, 1293, 1400, 1739, 2984, 3133
Zero-point energy: 0.955 eV
Entropy at 298.15 K (vibrations below 60 cm^-1 counted as 60): 288.5 J/(mol K)
Rotational constants (GHz): 51.561, 2.877, 2.725